# Calculated deprotonation enthalpies (isolated molecules, 298.15 K, ±0.02 eV)

## N#CC(O)(S)CC(=O)O

{"ion_formed": "N#CC(O)(S)CC(=O)[O-]", "atom": "O", "deprotonation_enthalpy_ev": 13.786}
{"ion_formed": "N#CC(O)([S-])CC(=O)O", "atom": "S", "deprotonation_enthalpy_ev": 13.862}
{"ion_formed": "N#CC([O-])(S)CC(=O)O", "atom": "O", "deprotonation_enthalpy_ev": 14.598}
{"ion_formed": "N#CC(O)(S)[CH-]C(=O)O", "atom": "C", "deprotonation_enthalpy_ev": 14.671}

## N#CC(O)CC(F)(F)F

{"ion_formed": "N#CC([O-])CC(F)(F)F", "atom": "O", "deprotonation_enthalpy_ev": 15.021}
{"ion_formed": "N#C[C-](O)CC(F)(F)F", "atom": "C", "deprotonation_enthalpy_ev": 15.672}

## N#CC(O)CC1CCC1

{"ion_formed": "N#CC([O-])CC1CCC1", "atom": "O", "deprotonation_enthalpy_ev": 15.378}
{"ion_formed": "N#C[C-](O)CC1CCC1", "atom": "C", "deprotonation_enthalpy_ev": 16.219}

## N#CC(O)CCC(=O)O

{"ion_formed": "N#CC(O)CCC(=O)[O-]", "atom": "O", "deprotonation_enthalpy_ev": 14.107}
{"ion_formed": "N#CC(O)C[CH-]C(=O)O", "atom": "C", "deprotonation_enthalpy_ev": 15.041}
{"ion_formed": "N#C[C-](O)CCC(=O)O", "atom": "C", "deprotonation_enthalpy_ev": 15.751}

## N#CC(O)CCO

{"ion_formed": "N#CC([O-])CCO", "atom": "O", "deprotonation_enthalpy_ev": 14.914}
{"ion_formed": "N#C[C-](O)CCO", "atom": "C", "deprotonation_enthalpy_ev": 16.032}

## N#CC(O)CCl

{"ion_formed": "N#CC([O-])CCl", "atom": "O", "deprotonation_enthalpy_ev": 15.033}

## N#CC(O)COc1ccccc1

{"ion_formed": "N#CC([O-])COc1ccccc1", "atom": "O", "deprotonation_enthalpy_ev": 15.089}

## N#CC(O)CS

{"ion_formed": "N#CC(O)C[S-]", "atom": "S", "deprotonation_enthalpy_ev": 14.422}

## N#CC(O)Cc1ccc(Cl)cc1

{"ion_formed": "N#CC([O-])Cc1ccc(Cl)cc1", "atom": "O", "deprotonation_enthalpy_ev": 15.107}
{"ion_formed": "N#C[C-](O)Cc1ccc(Cl)cc1", "atom": "C", "deprotonation_enthalpy_ev": 15.956}

## N#CCC(O)(C#N)CBr

{"ion_formed": "N#CCC([O-])(C#N)CBr", "atom": "O", "deprotonation_enthalpy_ev": 14.433}
{"ion_formed": "N#C[CH-]C(O)(C#N)CBr", "atom": "C", "deprotonation_enthalpy_ev": 15.010}

## N#CCC(O)(C#N)COC(F)(F)F

{"ion_formed": "N#CCC([O-])(C#N)COC(F)(F)F", "atom": "O", "deprotonation_enthalpy_ev": 14.432}
{"ion_formed": "N#C[CH-]C(O)(C#N)COC(F)(F)F", "atom": "C", "deprotonation_enthalpy_ev": 14.931}